# Electron affinities of radicals, computed (isolated molecules, 298.15 K, ±0.6 kcal/mol)

radical,anion,electron affinity (kcal/mol)
[CH2]C(=O)c1cc2c(cc1F)CC2C,[CH2-]C(=O)c1cc2c(cc1F)CC2C,47.3